Calculated enthalpies of isomers (gas phase, 298.15 K)

C9H13BN6O4 (±0.9 kcal/mol)

| isomer | ΔH relative to the lowest isomer listed (kcal/mol) |
| --- | --- |
| C[C@@H](c1cc[nH]n1)[C@H](Cn1cnc([N+](=O)[O-])n1)B(O)O | 0.0 |
| CC(C)c1cnnc(OCOB(O)Cc2nnon2)n1 | 10.3 |

C7H13NO3S (±0.5 kcal/mol)

| isomer | ΔH relative to the lowest isomer listed (kcal/mol) |
| --- | --- |
| CSCC(=O)N(C)COC(C)=O | 0.0 |
| CSCN(C)C(=O)COC(C)=O | 1.6 |
| COC(=O)CC(=O)N(C)CSC | 3.8 |
| C=CCC(=O)N(C)CS(C)(=O)=O | 26.8 |

C4H6FNO4 (±0.5 kcal/mol)

| isomer | ΔH relative to the lowest isomer listed (kcal/mol) |
| --- | --- |
| O=C(O)CNC(=O)OCF | 0.0 |
| COC(=O)N(CF)C(=O)O | 0.6 |
| NC(=O)COC(=O)[C@@H](O)F | 9.1 |
| NC(=O)[C@@H](O)C(=O)OCF | 10.6 |
| O=C(O)CC[C@@H](F)[N+](=O)[O-] | 72.2 |
| O=C(CCF)OC[N+](=O)[O-] | 84.9 |

C12H17N3O3S2 (±0.3 kcal/mol)

| isomer | ΔH relative to the lowest isomer listed (kcal/mol) |
| --- | --- |
| CC(=O)[C@@]1(S(=O)(=O)c2nc[nH]n2)SC[C@H]2CCCC[C@@H]21 | 0.0 |
| CC(=O)[C@@]1(S(=O)(=O)c2nc[nH]n2)SC[C@H]2CCCC[C@H]21 | 0.8 |
| CC(=O)[C@@]1(S(=O)(=O)c2nc[nH]n2)SC[C@@H]2CCCC[C@H]21 | 1.5 |
| CC(=O)[C@@]1(S(=O)(=O)c2nc[nH]n2)SC[C@@H]2CCCC[C@@H]21 | 3.5 |

C10H22N2OSi (±0.2 kcal/mol)

| isomer | ΔH relative to the lowest isomer listed (kcal/mol) |
| --- | --- |
| CN[C@@H]1C[C@@H]2[C@H](N1)OC[C@H]2[Si](C)(C)C | 0.0 |
| CN[C@@H]1C[C@@H]2[C@H](N1)OC[C@@H]2[Si](C)(C)C | 1.3 |
| CN[C@@H]1C[C@@H]2[C@H]([Si](C)(C)C)CO[C@@H]2N1 | 2.2 |
| CN[C@@H]1C[C@H]2[C@@H](N1)OC[C@@H]2[Si](C)(C)C | 2.3 |

C16H15NO (±0.8 kcal/mol)

| isomer | ΔH relative to the lowest isomer listed (kcal/mol) |
| --- | --- |
| O=C1C[C@@H](c2ccccc2)CN1c1ccccc1 | 0.0 |
| N#Cc1ccc(C[C@@H](CO)c2ccccc2)cc1 | 15.9 |
| COc1ccc([C@@H](C#N)Cc2ccccc2)cc1 | 24.4 |

C10H14Cl2N2O6S (±0.3 kcal/mol)

| isomer | ΔH relative to the lowest isomer listed (kcal/mol) |
| --- | --- |
| COC(=O)[C@@H]1CO[C@@H](/C=C(\Cl)S(C)(=O)=O)N[C@@]1(Cl)C(N)=O | 0.0 |
| COC(=O)[C@@H]1CO[C@@H](/C=C(\Cl)S(C)(=O)=O)N[C@]1(Cl)C(N)=O | 0.5 |
| COC(=O)[C@@H]1CO[C@@H](/C=C(/Cl)S(C)(=O)=O)N[C@@]1(Cl)C(N)=O | 1.7 |
| COC(=O)[C@@H]1CO[C@H](/C=C(/Cl)S(C)(=O)=O)N[C@@]1(Cl)C(N)=O | 2.2 |

C8H12N2O2 (±0.2 kcal/mol)

| isomer | ΔH relative to the lowest isomer listed (kcal/mol) |
| --- | --- |
| C=C[C@@H](N/C=C\C(N)=O)[C@@H]1CO1 | 0.0 |
| C=C[C@@H](N/C=C\C(N)=O)[C@H]1CO1 | 0.2 |
| C=C[C@@H](N/C=C/C(N)=O)[C@H]1CO1 | 3.3 |
| C=C[C@@H](N/C=C/C(N)=O)[C@@H]1CO1 | 4.7 |